## Reaction thermochemistry (computed, gas phase, 298.15 K, from a machine-learned potential, ±0.6 kcal/mol)

| reaction | type | heat of reaction (kcal/mol) |
| --- | --- | --- |
| C=CC1CC(C=O)OC1=O + methanol, CO → C=CC1CC(C(O)OC)OC1=O | addition of methanol to the carbonyl group | -15.1 |
| C=CC1CC(C=O)OC1=O + 1,3-butadiene, C=CC=C → O=CC1CC(C2CC=CCC2)C(=O)O1 | Diels-Alder reaction with 1,3-butadiene | -40.7 |
| C=CC1CC(C=O)OC1=O + hydrogen, [H][H] → C=CC1CC(CO)OC1=O | hydrogenation of the C=O bond | -21.9 |
| C=CC1CC(C=O)OC1=O + water, O → C=CC1CC(C(O)O)OC1=O | hydration of the carbonyl group | -10.3 |
| C=CC1CC(C=O)OC1=O + methane, C → ethylene, C=C + CC1CC(C=O)OC1=O | exchange of groups with methane | 3.8 |
| C=CC1CC(C=O)OC1=O + water, O → O=CC1CC(CCO)C(=O)O1 | addition of water to the C=C bond | -10.7 |
| C=CC1CC(C=O)OC1=O + hydrogen bromide, Br → CC(Br)C1CC(C=O)OC1=O | addition of hydrogen bromide to the C=C bond | -19.6 |
| C=CC1CC(C=O)OC1=O + chlorine, ClCl → C=CC1(Cl)CC(C=O)OC1=O + hydrogen chloride, Cl | chlorination of a saturated carbon | -27.0 |
| C=CC1CC(CC)C(=O)O1 + hydrogen chloride, Cl → CCC1CC(C(C)Cl)OC1=O | addition of hydrogen chloride to the C=C bond | -18.4 |
| C=CC1CC(CC)C(=O)O1 + methane, C → ethylene, C=C + CCC1CC(C)OC1=O | exchange of groups with methane | 3.5 |
| C=CC1CC(CC)C(=O)O1 + 1,3-butadiene, C=CC=C → CCC1CC(C2CC=CCC2)OC1=O | Diels-Alder reaction with 1,3-butadiene | -41.1 |
| C=CC1CC(CC)C(=O)O1 + hydrogen bromide, Br → CCC1CC(C(C)Br)OC1=O | addition of hydrogen bromide to the C=C bond | -20.3 |
| C=CC1CC(CC)C(=O)O1 + water, O → CCC1CC(C(C)O)OC1=O | addition of water to the C=C bond | -14.9 |
| C=CC1CC(CC)C(=O)O1 + water, O → CCC1CC(CCO)OC1=O | addition of water to the C=C bond | -10.7 |
| C=CC1CC(CC)C(=O)O1 + bromine, BrBr → CCC1CC(C(Br)CBr)OC1=O | addition of bromine to the C=C bond | -29.1 |
| C=CC1CC(CC)C(=O)O1 + chlorine, ClCl → C=CC1OC(=O)C(CC)C1Cl + hydrogen chloride, Cl | chlorination of a saturated carbon | -28.7 |
| C=CC1CC(CN)OC1=O + hydrogen chloride, Cl → NCC1CC(CCCl)C(=O)O1 | addition of hydrogen chloride to the C=C bond | -15.7 |
| C=CC1CC(CN)OC1=O + methane, C → C=CC1CC(C)OC1=O + methylamine, CN | exchange of groups with methane | 5.1 |
| C=CC1CC(CN)OC1=O + hydrogen bromide, Br → NCC1CC(CCBr)C(=O)O1 | addition of hydrogen bromide to the C=C bond | -17.9 |
| C=CC1CC(CN)OC1=O + water, O → NCC1CC(CCO)C(=O)O1 | addition of water to the C=C bond | -10.5 |
| C=CC1CC(CN)OC1=O + methane, C → ethylene, C=C + CC1CC(CN)OC1=O | exchange of groups with methane | 3.9 |
| C=CC1CC(CN)OC1=O + water, O → CC(O)C1CC(CN)OC1=O | addition of water to the C=C bond | -15.4 |
| C=CC1CC(CN)OC1=O + chlorine, ClCl → C=CC1CC(C(N)Cl)OC1=O + hydrogen chloride, Cl | chlorination of a saturated carbon | -33.8 |
| C=CC1CC(CN)OC1=O + bromine, BrBr → NCC1CC(C(Br)CBr)C(=O)O1 | addition of bromine to the C=C bond | -28.0 |
| C=CC1CC(CO)OC1=O → C=CC1CC(=C)OC1=O + water, O | loss of water | 8.0 |
| C=CC1CC(CO)OC1=O + hydrogen bromide, Br → O=C1OC(CO)CC1CCBr | addition of hydrogen bromide to the C=C bond | -18.4 |
| C=CC1CC(CO)OC1=O + water, O → CC(O)C1CC(CO)OC1=O | addition of water to the C=C bond | -14.8 |
| C=CC1CC(CO)OC1=O + hydrogen chloride, Cl → CC(Cl)C1CC(CO)OC1=O | addition of hydrogen chloride to the C=C bond | -17.8 |
| C=CC1CC(CO)OC1=O + bromine, BrBr → O=C1OC(CO)CC1C(Br)CBr | addition of bromine to the C=C bond | -29.2 |
| C=CC1CC(CO)OC1=O + 1,3-butadiene, C=CC=C → O=C1OC(CO)CC1C1CC=CCC1 | Diels-Alder reaction with 1,3-butadiene | -40.6 |
| C=CC1CC(CO)OC1=O + hydrogen bromide, Br → CC(Br)C1CC(CO)OC1=O | addition of hydrogen bromide to the C=C bond | -19.7 |
| C=CC1CC(CO)OC1=O + methane, C → ethylene, C=C + CC1CC(CO)OC1=O | exchange of groups with methane | 3.9 |